Geometry of C=C(C(F)F)[C@@H]1CO1, C5H6F2O (computed, isolated molecules, Å, at the energy minimum):

14
C5H6F2O
C 0.103 -0.243 0.593
F -2.103 0.235 -0.068
C -1.257 -0.787 0.264
C 0.331 1.079 -1.636
C 0.902 0.308 -0.526
O 0.698 -0.293 -1.812
F -1.805 -1.413 1.332
H 1.585 0.065 2.045
H 0.969 1.785 -2.151
H -0.730 1.277 -1.659
C 0.592 -0.304 1.830
H 1.943 0.486 -0.283
H -1.239 -1.481 -0.573
H 0.013 -0.714 2.643

Rotational constants (GHz): 3.304, 1.636, 1.283